Computed enthalpies of isomers of C5H10N2O2 (gas phase, 298.15 K, ±0.008 eV):

isomer: relative enthalpy (eV)
- COC/C=N\C(=O)CN: 0.000
- COC/C=N/C(=O)CN: 0.017